Tautomeric equilibria (calculated, gas phase, 298.15 K, ±0.03 eV)

tautomer A,tautomer B,ΔH (A to B) (eV),ΔG (A to B) (eV),B at equilibrium (%)
CSc1c[nH]c(F)n1,CSc1cnc(F)[nH]1,0.080,0.089,3
Cc1ccc(-c2ncccc2CC(=O)O)cc1,Cc1ccc(-c2ncccc2C=C(O)O)cc1,0.887,0.904,<1
CCCC(=O)Nc1cccc(C(C)C)c1,CCC=C(O)Nc1cccc(C(C)C)c1,1.031,1.027,<1
CCCC(=O)Nc1cccc(C(C)C)c1,CCCC(O)=Nc1cccc(C(C)C)c1,0.444,0.457,<1